Bond lengths and angles, computed (gas phase, atoms numbered as in the SMILES, hydrogens last)

C=CC(=C)C(C)C

| bond | length (Å) |
| --- | --- |
| C1=C2 | 1.338 |
| C2-C3 | 1.467 |
| C3=C4 | 1.342 |
| C3-C5 | 1.511 |
| C5-C6 | 1.523 |
| C5-C7 | 1.532 |
| C1-H8 | 1.080 |
| C1-H9 | 1.080 |
| C2-H10 | 1.084 |
| C4-H11 | 1.079 |
| C4-H12 | 1.082 |
| C5-H13 | 1.094 |
| C6-H14 | 1.090 |
| C6-H15 | 1.090 |
| C6-H16 | 1.089 |
| C7-H17 | 1.090 |
| C7-H18 | 1.091 |
| C7-H19 | 1.088 |

| angle | value (degrees) |
| --- | --- |
| C1-C2-C3 | 126.5 |
| C2-C3-C4 | 118.3 |
| C2-C3-C5 | 118.7 |
| C4-C3-C5 | 123.0 |
| C3-C5-C6 | 113.6 |
| C3-C5-C7 | 110.3 |
| C6-C5-C7 | 109.9 |

OCc1cccc(/C=C\Cc2ccccc2)c1

| bond | length (Å) |
| --- | --- |
| O1-C2 | 1.421 |
| C2-C3 | 1.503 |
| C3:C4 | 1.396 |
| C4:C5 | 1.388 |
| C5:C6 | 1.391 |
| C6:C7 | 1.396 |
| C7-C8 | 1.468 |
| C8=C9 | 1.342 |
| C9-C10 | 1.509 |
| C10-C11 | 1.513 |
| C11:C12 | 1.394 |
| C12:C13 | 1.392 |
| C13:C14 | 1.391 |
| C14:C15 | 1.392 |
| C15:C16 | 1.390 |
| C7:C17 | 1.399 |
| C17:C3 | 1.389 |
| C16:C11 | 1.394 |
| O1-H18 | 0.963 |
| C2-H19 | 1.089 |
| C2-H20 | 1.094 |
| C4-H21 | 1.082 |
| C5-H22 | 1.081 |
| C6-H23 | 1.082 |
| C8-H24 | 1.085 |
| C9-H25 | 1.084 |
| C10-H26 | 1.094 |
| C10-H27 | 1.093 |
| C12-H28 | 1.083 |
| C13-H29 | 1.082 |
| C14-H30 | 1.081 |
| C15-H31 | 1.081 |
| C16-H32 | 1.081 |
| C17-H33 | 1.081 |

| angle | value (degrees) |
| --- | --- |
| O1-C2-C3 | 111.8 |
| C2-C3-C4 | 120.3 |
| C2-C3-C17 | 120.3 |
| C4-C3-C17 | 119.3 |
| C3-C4-C5 | 120.1 |
| C4-C5-C6 | 120.1 |
| C5-C6-C7 | 120.8 |
| C6-C7-C8 | 119.0 |
| C6-C7-C17 | 118.3 |
| C8-C7-C17 | 122.7 |
| C7-C8-C9 | 128.7 |
| C8-C9-C10 | 129.6 |
| C9-C10-C11 | 117.8 |
| C10-C11-C12 | 119.4 |